Enthalpies of isomers of C19H23N5 (calculated, gas phase, 298.15 K, machine-learned potential, ±1.4 kJ/mol)

| isomer | ΔH relative to the lowest isomer listed (kJ/mol) |
| --- | --- |
| CN/C(=C/CC(C)(C)c1[nH]nc2cc(C)cnc12)c1ccncc1 | 0.0 |
| CN/C(=C\CC(C)(C)c1[nH]nc2cc(C)cnc12)c1ccncc1 | 3.6 |